## Computed conformers (gas phase, atoms numbered as in the SMILES, hydrogens last, ±0.1 kcal/mol)

### CC(=O)CC(=O)c1cccc(C(C)C)c1

conformer: shape | ΔE (kcal/mol)
- 1: C1-C2-C4-C5 -70°; C2-C4-C5-O6 98°; C4-C5-C7-C8 -173°; C10-C11-C12-C13 122° | 0.00
- 2: C1-C2-C4-C5 -73°; C2-C4-C5-O6 95°; C4-C5-C7-C8 -172°; C10-C11-C12-C13 -67° | 0.41
- 3: C1-C2-C4-C5 -75°; C2-C4-C5-O6 93°; C4-C5-C7-C8 10°; C10-C11-C12-C13 114° | 0.42
- 4: C1-C2-C4-C5 -72°; C2-C4-C5-O6 95°; C4-C5-C7-C8 8°; C10-C11-C12-C13 63° | 0.46
- 5: C1-C2-C4-C5 -63°; C2-C4-C5-O6 100°; C4-C5-C7-C8 -174°; C10-C11-C12-C13 -63° | 0.54

### C[C@@H]1CCN(C#CN2COC[C@@H]3OC[C@@H]32)[C@@]1(Cl)C(=O)O

- 1: N5-C16-C18-O19 74°; C16-C18-O20-H37 -3° | 0.00
- 2: N5-C16-C18-O19 71°; C16-C18-O20-H37 -2° | 1.97
- 3: N5-C16-C18-O19 -160°; C16-C18-O20-H37 -10°; hydrogen bond O20-H···N5 2.08 Å | 3.30
- 4: N5-C16-C18-O19 20°; C16-C18-O20-H37 -176° | 3.97

### C[C@@H]1CCN(C#CN2COC[C@@H]3OC[C@@H]32)[C@]1(Cl)C(=O)O

- 1: N5-C16-C18-O19 139°; C16-C18-O20-H37 -177° | 0.00
- 2: N5-C16-C18-O19 -50°; C16-C18-O20-H37 -6° | 0.09
- 3: N5-C16-C18-O19 158°; C16-C18-O20-H37 11°; hydrogen bond O20-H···N5 2.00 Å | 0.36
- 4: N5-C16-C18-O19 139°; C16-C18-O20-H37 -177° | 0.82
- 5: N5-C16-C18-O19 -36°; C16-C18-O20-H37 176° | 0.83